## Interaction energies, calculated (gas phase, molecules kept rigid in the shapes that they have in contact, zero with the same shapes far apart, from a machine-learned potential, ±0.1 kcal/mol)

### C=CC(O)O and CSC (dimethyl sulfide), H···S

distance (Å): interaction energy (kcal/mol)
1.95: -3.2
2.15: -6.9
2.35: -7.7
2.55: -7.2
2.75: -6.3
3.05: -4.8
3.35: -3.5
3.85: -2.1
4.35: -1.2
5.35: -0.5
6.35: -0.2
8.35: -0.1

### C=NCOC and CN (methylamine), N···N

2.74: -1.8
2.94: -3.8
3.14: -4.3
3.34: -4.0
3.54: -3.5
3.84: -2.7
4.14: -2.0
4.64: -1.2
5.14: -0.8
6.14: -0.3
7.14: -0.2
9.14: -0.1

### CS/C=C/CO and c1cc[nH]c1 (pyrrole), O···H

1.61: -3.8
1.81: -7.3
2.01: -8.1
2.21: -7.6
2.41: -6.8
2.71: -5.4
3.01: -4.2
3.51: -2.7
4.01: -1.8
5.01: -0.7
6.01: -0.3
8.01: -0.1

### C=C(C)C=S and N#Cc1ccccc1 (benzonitrile), S···C

3.19: -2.7
3.39: -4.8
3.59: -5.3
3.79: -5.1
3.99: -4.5
4.29: -3.5
4.59: -2.7
5.09: -1.7
5.59: -1.1
6.59: -0.5
7.59: -0.3
9.59: -0.1